Computed conformers (gas phase, atoms numbered as in the SMILES, hydrogens last, ±0.004 eV)

**CC(=O)[C@@H](Cc1ncoc1CCO)[C@@H]1NCC[C@H]2CCC[C@@H]21**

conformer: shape, energy above the lowest (eV)
1: C1-C2-C4-C5 -84°; C2-C4-C5-C6 -70°; C4-C5-C6-N7 -64°; O9-C10-C11-C12 70°; C10-C11-C12-O13 73°; C4 on C14 axial; C19 on C18 equatorial; C21 on C22 equatorial; hydrogen bond O13-H···O3 2.00 Å, 0.000
2: C1-C2-C4-C5 105°; C2-C4-C5-C6 -54°; C4-C5-C6-N7 -74°; O9-C10-C11-C12 -86°; C10-C11-C12-O13 -65°; C4 on C14 axial; C19 on C18 equatorial; C21 on C22 equatorial, 0.107
3: C1-C2-C4-C5 97°; C2-C4-C5-C6 -53°; C4-C5-C6-N7 89°; O9-C10-C11-C12 176°; C10-C11-C12-O13 -64°; C4 on C14 axial; C19 on C18 equatorial; C21 on C22 equatorial, 0.252
4: C1-C2-C4-C5 75°; C2-C4-C5-C6 -137°; C4-C5-C6-N7 47°; O9-C10-C11-C12 -48°; C10-C11-C12-O13 73°; hydrogen bond N15-H···O3 2.25 Å, 0.258
5: C1-C2-C4-C5 142°; C2-C4-C5-C6 -69°; C4-C5-C6-N7 13°; O9-C10-C11-C12 74°; C10-C11-C12-O13 -178°; C4 on C14 axial; C19 on C18 equatorial; C21 on C22 equatorial, 0.272

**CC(=O)[C@@H](Cc1ncoc1CCO)[C@@H]1NCC[C@H]2CCC[C@H]21**

1: C1-C2-C4-C5 -99°; C2-C4-C5-C6 60°; C4-C5-C6-N7 66°; O9-C10-C11-C12 -127°; C10-C11-C12-O13 -80°; C4 on C14 axial; C19 on C18 equatorial; C21 on C22 axial; hydrogen bond O13-H···O3 1.93 Å, 0.000
2: C1-C2-C4-C5 119°; C2-C4-C5-C6 -56°; C4-C5-C6-N7 -70°; O9-C10-C11-C12 -73°; C10-C11-C12-O13 -179°; C4 on C14 axial; C19 on C18 equatorial; C21 on C22 axial, 0.029
3: C1-C2-C4-C5 -81°; C2-C4-C5-C6 74°; C4-C5-C6-N7 -84°; O9-C10-C11-C12 55°; C10-C11-C12-O13 62°; C4 on C14 axial; C19 on C18 equatorial; C21 on C22 axial, 0.052
4: C1-C2-C4-C5 69°; C2-C4-C5-C6 -168°; C4-C5-C6-N7 65°; O9-C10-C11-C12 91°; C10-C11-C12-O13 -57°; C4 on C14 equatorial; C19 on C18 axial; C21 on C22 equatorial, 0.061
5: C1-C2-C4-C5 126°; C2-C4-C5-C6 -63°; C4-C5-C6-N7 -72°; O9-C10-C11-C12 -65°; C10-C11-C12-O13 70°; C4 on C14 axial; C19 on C18 equatorial; C21 on C22 axial, 0.127

**COC[C@@H]1O[C@@H]1c1ccncc1**

1: C1-O2-C3-C4 -180°; O2-C3-C4-O5 166°; O5-C6-C7-C8 5°, 0.000
2: C1-O2-C3-C4 -180°; O2-C3-C4-O5 162°; O5-C6-C7-C8 -175°, 0.000
3: C1-O2-C3-C4 71°; O2-C3-C4-O5 -89°; O5-C6-C7-C8 3°, 0.009
4: C1-O2-C3-C4 87°; O2-C3-C4-O5 171°; O5-C6-C7-C8 3°, 0.078
5: C1-O2-C3-C4 -78°; O2-C3-C4-O5 -78°; O5-C6-C7-C8 1°, 0.085

**COC[C@@H]1O[C@H]1c1ccncc1**

1: C1-O2-C3-C4 -91°; O2-C3-C4-O5 47°; O5-C6-C7-C8 16°, 0.000
2: C1-O2-C3-C4 176°; O2-C3-C4-O5 161°; O5-C6-C7-C8 16°, 0.004
3: C1-O2-C3-C4 179°; O2-C3-C4-O5 -86°; O5-C6-C7-C8 18°, 0.011
4: C1-O2-C3-C4 -70°; O2-C3-C4-O5 170°; O5-C6-C7-C8 -164°, 0.016
5: C1-O2-C3-C4 71°; O2-C3-C4-O5 148°; O5-C6-C7-C8 -166°, 0.060